**Computed effects of one substituent (isolated molecules, 298.15 K, ±0.5 kcal/mol)**

Bond dissociation enthalpy

| substituent | molecule | product | bond dissociation enthalpy (kcal/mol) |
| --- | --- | --- | --- |
| carboxy | O=C(O)CCCCCF | [CH2]CCCC(=O)O + [CH2]F | 91.0 |
| methoxycarbonyl | COC(=O)CCCCCF | [CH2]CCCC(=O)OC + [CH2]F | 91.6 |
| ethyl | CCCCCCCF | [CH2]CCCCC + [CH2]F | 91.6 |
| aminomethyl | NCCCCCCF | [CH2]CCCCN + [CH2]F | 91.7 |
| methoxy | COCCCCCF | [CH2]CCCOC + [CH2]F | 91.7 |
| carbamoyl | NC(=O)CCCCCF | [CH2]CCCC(N)=O + [CH2]F | 91.7 |
| cyano | N#CCCCCCF | [CH2]CCCC#N + [CH2]F | 91.8 |
| chloro | FCCCCCCl | [CH2]F + [CH2]CCCCl | 91.8 |
| acetoxy | CC(=O)OCCCCCF | [CH2]CCCOC(C)=O + [CH2]F | 91.8 |
| hydroxymethyl | OCCCCCCF | [CH2]CCCCO + [CH2]F | 91.8 |
| mercapto | FCCCCCS | [CH2]F + [CH2]CCCS | 91.8 |
| hydroxy | OCCCCCF | [CH2]CCCO + [CH2]F | 91.9 |
| phenyl | FCCCCCc1ccccc1 | [CH2]F + [CH2]CCCc1ccccc1 | 91.9 |
| H | CCCCCF | [CH2]CCC + [CH2]F | 91.9 |
| trifluoromethyl | FCCCCCC(F)(F)F | [CH2]F + [CH2]CCCC(F)(F)F | 91.9 |
| nitro | O=[N+]([O-])CCCCCF | [CH2]CCC[N+](=O)[O-] + [CH2]F | 91.9 |
| methyl | CCCCCCF | [CH2]CCCC + [CH2]F | 91.9 |
| amino | NCCCCCF | [CH2]CCCN + [CH2]F | 91.9 |
| isopropyl | CC(C)CCCCCF | [CH2]CCCC(C)C + [CH2]F | 91.9 |
| methylthio | CSCCCCCF | [CH2]CCCSC + [CH2]F | 92.0 |

| substituent | molecule | product | bond dissociation enthalpy (kcal/mol) |
| --- | --- | --- | --- |
| phenyl | CCC(C)Cc1ccccc1 | CCC(C)[CH]c1ccccc1 + [H] | 88.4 |
| ethynyl | C#CCC(C)CC | C#C[CH]C(C)CC + [H] | 89.2 |
| amino | CCC(C)CN | CCC(C)[CH]N + [H] | 91.9 |
| acetyl | CCC(C)CC(C)=O | CCC(C)[CH]C(C)=O + [H] | 92.0 |
| dimethylamino | CCC(C)CN(C)C | CCC(C)[CH]N(C)C + [H] | 92.1 |
| cyano | CCC(C)CC#N | CCC(C)[CH]C#N + [H] | 93.3 |
| mercapto | CCC(C)CS | CCC(C)[CH]S + [H] | 93.7 |
| methoxycarbonyl | CCC(C)CC(=O)OC | CCC(C)[CH]C(=O)OC + [H] | 93.8 |
| carboxy | CCC(C)CC(=O)O | CCC(C)[CH]C(=O)O + [H] | 94.2 |
| carbamoyl | CCC(C)CC(N)=O | CCC(C)[CH]C(N)=O + [H] | 94.6 |
| cyclopropyl | CCC(C)CC1CC1 | CCC(C)[CH]C1CC1 + [H] | 96.5 |
| nitro | CCC(C)C[N+](=O)[O-] | CCC(C)[CH][N+](=O)[O-] + [H] | 96.9 |
| tert-butyl | CCC(C)CC(C)(C)C | CCC(C)[CH]C(C)(C)C + [H] | 97.2 |
| acetoxy | CCC(C)COC(C)=O | CCC(C)[CH]OC(C)=O + [H] | 98.1 |
| ethyl | CCCC(C)CC | CC[CH]C(C)CC + [H] | 98.4 |
| hydroxymethyl | CCC(C)CCO | CCC(C)[CH]CO + [H] | 98.5 |
| bromo | CCC(C)CBr | CCC(C)[CH]Br + [H] | 98.8 |
| fluoro | CCC(C)CF | CCC(C)[CH]F + [H] | 99.8 |
| trifluoromethyl | CCC(C)CC(F)(F)F | CCC(C)[CH]C(F)(F)F + [H] | 100.9 |
| H | CCC(C)C | [CH2]C(C)CC + [H] | 101.7 |

Proton affinity

| substituent | molecule | product | proton affinity (kcal/mol) |
| --- | --- | --- | --- |
| nitro | O=[N+]([O-])c1nccc(C(F)(F)F)n1 | O=[N+]([O-])c1nc(C(F)(F)F)cc[nH+]1 | 192.6 |
| fluoro | Fc1nccc(C(F)(F)F)n1 | Fc1nc(C(F)(F)F)cc[nH+]1 | 194.6 |
| chloro | FC(F)(F)c1ccnc(Cl)n1 | FC(F)(F)c1cc[nH+]c(Cl)n1 | 199.8 |
| H | FC(F)(F)c1ccncn1 | FC(F)(F)c1cc[nH+]cn1 | 203.2 |
| formyl | O=Cc1nccc(C(F)(F)F)n1 | O=Cc1nc(C(F)(F)F)cc[nH+]1 | 204.9 |
| hydroxy | Oc1nccc(C(F)(F)F)n1 | Oc1nc(C(F)(F)F)cc[nH+]1 | 206.1 |
| methyl | Cc1nccc(C(F)(F)F)n1 | Cc1nc(C(F)(F)F)cc[nH+]1 | 209.0 |
| vinyl | C=Cc1nccc(C(F)(F)F)n1 | C=Cc1nc(C(F)(F)F)cc[nH+]1 | 210.1 |
| amino | Nc1nccc(C(F)(F)F)n1 | Nc1nc(C(F)(F)F)cc[nH+]1 | 210.3 |
| acetoxy | CC(=O)Oc1nccc(C(F)(F)F)n1 | CC(=O)Oc1nc(C(F)(F)F)cc[nH+]1 | 210.3 |
| methoxycarbonyl | COC(=O)c1nccc(C(F)(F)F)n1 | COC(=O)c1nc(C(F)(F)F)cc[nH+]1 | 210.5 |
| methylthio | CSc1nccc(C(F)(F)F)n1 | CSc1nc(C(F)(F)F)cc[nH+]1 | 210.6 |
| ethyl | CCc1nccc(C(F)(F)F)n1 | CCc1nc(C(F)(F)F)cc[nH+]1 | 210.6 |
| hydroxymethyl | OCc1nccc(C(F)(F)F)n1 | OCc1nc(C(F)(F)F)cc[nH+]1 | 212.5 |
| phenyl | FC(F)(F)c1ccnc(-c2ccccc2)n1 | FC(F)(F)c1cc[nH+]c(-c2ccccc2)n1 | 213.2 |
| tert-butyl | CC(C)(C)c1nccc(C(F)(F)F)n1 | CC(C)(C)c1nc(C(F)(F)F)cc[nH+]1 | 213.9 |
| benzyl | FC(F)(F)c1ccnc(Cc2ccccc2)n1 | FC(F)(F)c1cc[nH+]c(Cc2ccccc2)n1 | 216.0 |
| dimethylamino | CN(C)c1nccc(C(F)(F)F)n1 | CN(C)c1nc(C(F)(F)F)cc[nH+]1 | 218.2 |
| aminomethyl | NCc1nccc(C(F)(F)F)n1 | NCc1nc(C(F)(F)F)cc[nH+]1 | 218.5 |
| acetamido | CC(=O)Nc1nccc(C(F)(F)F)n1 | CC(=O)Nc1nc(C(F)(F)F)cc[nH+]1 | 218.9 |